Calculated bond strengths (isolated molecules, 298.15 K, machine-learned potential, ±0.6 kcal/mol)

COP(=O)(OC)OC1CC(CN)CO1:

bond: radicals formed | bond dissociation enthalpy (kcal/mol)
C-C: COP(=O)(OC)OC1C[CH]CO1 + [CH2]N | 80.5
C-N: [CH2]C1COC(OP(=O)(OC)OC)C1 + amino radical, [NH2] | 85.8
C-O: methyl radical, [CH3] + COP([O])(=O)OC1CC(CN)CO1 | 91.7
C-H: COP(=O)(OC)OC1CC([CH]N)CO1 + hydrogen atom, [H] | 93.0
C-O: COP([O])(=O)OC + NCC1C[CH]OC1 | 95.0
C-H: COP(=O)(OC)OC1CC(CN)[CH]O1 + hydrogen atom, [H] | 95.8
C-H: COP(=O)(OC)OC1C[C](CN)CO1 + hydrogen atom, [H] | 96.7
C-H: COP(=O)(OC)O[C]1CC(CN)CO1 + hydrogen atom, [H] | 98.5
C-H: COP(=O)(OC)OC1[CH]C(CN)CO1 + hydrogen atom, [H] | 100.0
N-H: COP(=O)(OC)OC1CC(C[NH])CO1 + hydrogen atom, [H] | 100.1
C-H: [CH2]OP(=O)(OC)OC1CC(CN)CO1 + hydrogen atom, [H] | 100.3
O-P: CO[P](=O)OC + NCC1COC([O])C1 | 111.8
O-P: methoxy radical, C[O] + CO[P](=O)OC1CC(CN)CO1 | 113.1

CSCNS(=O)(=O)c1cccc(C#N)c1:

C-S: C[S] + [CH2]NS(=O)(=O)c1cccc(C#N)c1 | 68.9
N-S: CSC[NH] + N#Cc1cccc([S](=O)=O)c1 | 74.8
C-S: methyl radical, [CH3] + N#Cc1cccc(S(=O)(=O)NC[S])c1 | 75.9
C-N: [CH2]SC + N#Cc1cccc(S([NH])(=O)=O)c1 | 82.8
C-S: CSCN[S](=O)=O + N#Cc1c[c]ccc1 | 84.0
C-H: CS[CH]NS(=O)(=O)c1cccc(C#N)c1 + hydrogen atom, [H] | 91.1
C-H: [CH2]SCNS(=O)(=O)c1cccc(C#N)c1 + hydrogen atom, [H] | 95.6
N-H: CSC[N]S(=O)(=O)c1cccc(C#N)c1 + hydrogen atom, [H] | 105.0
C-H: CSCNS(=O)(=O)c1c[c]cc(C#N)c1 + hydrogen atom, [H] | 113.9
C-H: CSCNS(=O)(=O)c1[c]ccc(C#N)c1 + hydrogen atom, [H] | 114.7
C-H: CSCNS(=O)(=O)c1cc[c]c(C#N)c1 + hydrogen atom, [H] | 115.0
C-H: CSCNS(=O)(=O)c1[c]c(C#N)ccc1 + hydrogen atom, [H] | 115.9
C-C: CSCNS(=O)(=O)c1c[c]ccc1 + [C]#N | 132.1

CC(=O)Nc1ccc(O)nc1:

C-N: acetyl radical, C[C]=O + [NH]c1ccc(O)nc1 | 81.2
C-C: methyl radical, [CH3] + O=[C]Nc1ccc(O)nc1 | 88.3
O-H: CC(=O)Nc1ccc([O])nc1 + hydrogen atom, [H] | 91.6
N-H: CC(=O)[N]c1ccc(O)nc1 + hydrogen atom, [H] | 94.2
C-H: [CH2]C(=O)Nc1ccc(O)nc1 + hydrogen atom, [H] | 97.9
C-H: CC(=O)Nc1[c]nc(O)cc1 + hydrogen atom, [H] | 107.6
C-N: CC([NH])=O + Oc1cc[c]cn1 | 110.1
C-H: CC(=O)Nc1[c]cc(O)nc1 + hydrogen atom, [H] | 113.4
C-H: CC(=O)Nc1c[c]c(O)nc1 + hydrogen atom, [H] | 114.7
C-O: CC(=O)Nc1cc[c]nc1 + hydroxyl radical, [OH] | 114.7

COCC(=O)C=CCC#N:

C-O: methoxy radical, C[O] + [CH2]C(=O)C=CCC#N | 77.1
C-C: [CH2]OC + N#CCC=C[C]=O | 79.2
C-H: COCC(=O)C=C[CH]C#N + hydrogen atom, [H] | 79.3
C-H: CO[CH]C(=O)C=CCC#N + hydrogen atom, [H] | 82.7
C-O: methyl radical, [CH3] + N#CCC=CC(=O)C[O] | 83.7
C-C: [CH]=CC(=O)COC + [CH2]C#N | 94.1
C-H: [CH2]OCC(=O)C=CCC#N + hydrogen atom, [H] | 96.6
C-C: COC[C]=O + [CH]=CCC#N | 96.6
C-C: [CH2]C=CC(=O)COC + [C]#N | 101.4
C-H: COCC(=O)C=[C]CC#N + hydrogen atom, [H] | 110.3
C-H: COCC(=O)[C]=CCC#N + hydrogen atom, [H] | 111.9

CC(=O)NC1CN(C(C)(C)C)CCO1:

C-N: CC(=O)NC1C[N]CCO1 + tert-butyl radical, C[C](C)C | 76.8
C-C: C[C](C)N1CCOC(NC(C)=O)C1 + methyl radical, [CH3] | 81.7
C-C: methyl radical, [CH3] + CC(C)(C)N1CCOC(N[C]=O)C1 | 88.6
C-H: CC(=O)NC1[CH]N(C(C)(C)C)CCO1 + hydrogen atom, [H] | 91.6
C-H: CC(=O)NC1CN(C(C)(C)C)[CH]CO1 + hydrogen atom, [H] | 92.2
C-H: CC(=O)N[C]1CN(C(C)(C)C)CCO1 + hydrogen atom, [H] | 94.8
C-N: acetyl radical, C[C]=O + CC(C)(C)N1CCOC([NH])C1 | 95.3
C-N: CC([NH])=O + CC(C)(C)N1C[CH]OCC1 | 97.4
C-H: CC(=O)NC1CN(C(C)(C)C)C[CH]O1 + hydrogen atom, [H] | 97.7
C-H: [CH2]C(=O)NC1CN(C(C)(C)C)CCO1 + hydrogen atom, [H] | 98.4
C-H: [CH2]C(C)(C)N1CCOC(NC(C)=O)C1 + hydrogen atom, [H] | 101.4
N-H: CC(=O)[N]C1CN(C(C)(C)C)CCO1 + hydrogen atom, [H] | 107.9

O=Cc1ccc(Cc2ccccc2)nn1:

C-H: O=Cc1ccc([CH]c2ccccc2)nn1 + hydrogen atom, [H] | 84.0
C-C: O=Cc1cc[c]nn1 + benzyl radical, [CH2]c1ccccc1 | 90.4
C-C: [CH2]c1ccc(C=O)nn1 + phenyl radical, [c]1ccccc1 | 92.2
C-H: O=[C]c1ccc(Cc2ccccc2)nn1 + hydrogen atom, [H] | 94.0
C-C: formyl radical, [CH]=O + [c]1ccc(Cc2ccccc2)nn1 | 95.0
C-H: O=Cc1c[c]c(Cc2ccccc2)nn1 + hydrogen atom, [H] | 111.7
C-H: O=Cc1ccc(Cc2[c]cccc2)nn1 + hydrogen atom, [H] | 112.5
C-H: O=Cc1ccc(Cc2c[c]ccc2)nn1 + hydrogen atom, [H] | 112.7
C-H: O=Cc1ccc(Cc2cc[c]cc2)nn1 + hydrogen atom, [H] | 113.0
C-H: O=Cc1[c]cc(Cc2ccccc2)nn1 + hydrogen atom, [H] | 113.5